Electron affinities of radicals, calculated (isolated molecules, 298.15 K, ±2 kJ/mol):

| radical | anion | electron affinity (kJ/mol) |
| --- | --- | --- |
| O=C(OC[S])c1cccc(Cl)c1 | O=C(OC[S-])c1cccc(Cl)c1 | 253 |
| FC(F)(F)N1CCC([S])CC1 | FC(F)(F)N1CCC([S-])CC1 | 234 |